Computed positions (Å) and forces (eV/Å, ±0.009), a distorted molecule. Atoms in the order of the SMILES, hydrogens last

**OB(O)OCOC(F)(F)F**

Energy above the relaxed shape: 0.63 eV

atom x y z Fx Fy Fz
O1 0.42 0.94 1.73 0.24 -0.70 -0.20
B2 0.20 1.76 0.68 0.50 -2.06 -1.91
O3 -0.07 3.05 0.82 -1.28 2.61 -1.33
O4 0.30 1.23 -0.60 0.47 -0.90 -0.17
C5 0.54 -0.20 -0.81 2.45 3.41 0.06
O6 -0.70 -0.72 -0.77 -2.89 -3.84 0.80
C7 -0.72 -2.08 -0.50 -0.30 -1.04 0.14
F8 0.06 -2.75 -1.34 -0.22 0.30 -0.63
F9 -1.98 -2.64 -0.59 1.93 1.79 0.18
F10 -0.21 -2.42 0.71 -0.87 0.95 -0.32
H11 0.32 1.42 2.53 -0.09 0.43 1.24
H12 -0.40 3.46 -0.03 0.84 -0.85 1.69
H13 1.01 -0.31 -1.81 -0.35 0.15 0.67
H14 1.22 -0.54 -0.01 -0.43 -0.25 -0.22